Conformers (computed, isolated molecules, atoms numbered as in the SMILES, hydrogens last, ±0.4 kJ/mol)

CC(=O)NCC(=O)C[C@H](O)C=O:

| conformer | shape | ΔE (kJ/mol) |
| --- | --- | --- |
| 1 | C1-C2-N4-C5 -177°; C2-N4-C5-C6 110°; N4-C5-C6-O7 137°; C5-C6-C8-C9 139°; C6-C8-C9-O10 66°; hydrogen bond O10-H···O7 1.99 Å | 0.0 |
| 2 | C1-C2-N4-C5 -179°; C2-N4-C5-C6 -178°; N4-C5-C6-O7 -4°; C5-C6-C8-C9 170°; C6-C8-C9-O10 -167°; hydrogen bond O10-H···O12 2.02 Å | 2.0 |
| 3 | C1-C2-N4-C5 171°; C2-N4-C5-C6 -69°; N4-C5-C6-O7 -21°; C5-C6-C8-C9 -91°; C6-C8-C9-O10 63°; hydrogen bond O10-H···O3 1.95 Å | 2.6 |
| 4 | C1-C2-N4-C5 170°; C2-N4-C5-C6 -63°; N4-C5-C6-O7 -27°; C5-C6-C8-C9 171°; C6-C8-C9-O10 -165°; hydrogen bond O10-H···O12 2.01 Å | 3.5 |
| 5 | C1-C2-N4-C5 174°; C2-N4-C5-C6 83°; N4-C5-C6-O7 173°; C5-C6-C8-C9 176°; C6-C8-C9-O10 -166°; hydrogen bond O10-H···O12 2.01 Å | 8.0 |

CC(=O)NCC(=O)C[C@H](O)Cc1ccccc1:

| conformer | shape | ΔE (kJ/mol) |
| --- | --- | --- |
| 1 | C1-C2-N4-C5 171°; C2-N4-C5-C6 -65°; N4-C5-C6-O7 -28°; C5-C6-C8-C9 -69°; C6-C8-C9-O10 -53°; hydrogen bond O10-H···O3 1.90 Å | 0.0 |
| 2 | C1-C2-N4-C5 168°; C2-N4-C5-C6 -76°; N4-C5-C6-O7 -13°; C5-C6-C8-C9 -73°; C6-C8-C9-O10 76° | 0.7 |
| 3 | C1-C2-N4-C5 177°; C2-N4-C5-C6 -175°; N4-C5-C6-O7 3°; C5-C6-C8-C9 -170°; C6-C8-C9-O10 -168° | 2.0 |
| 4 | C1-C2-N4-C5 177°; C2-N4-C5-C6 -176°; N4-C5-C6-O7 5°; C5-C6-C8-C9 -164°; C6-C8-C9-O10 -170° | 2.0 |
| 5 | C1-C2-N4-C5 -179°; C2-N4-C5-C6 179°; N4-C5-C6-O7 1°; C5-C6-C8-C9 106°; C6-C8-C9-O10 -60° | 4.5 |

CC(=O)NCC(=O)C[C@H](O)OC(F)(F)F:

| conformer | shape | ΔE (kJ/mol) |
| --- | --- | --- |
| 1 | C1-C2-N4-C5 171°; C2-N4-C5-C6 -68°; N4-C5-C6-O7 -29°; C5-C6-C8-C9 -85°; C6-C8-C9-O10 58°; hydrogen bond O10-H···O3 1.78 Å | 0.0 |
| 2 | C1-C2-N4-C5 -178°; C2-N4-C5-C6 -176°; N4-C5-C6-O7 -3°; C5-C6-C8-C9 131°; C6-C8-C9-O10 62°; hydrogen bond O10-H···O7 1.97 Å | 1.5 |
| 3 | C1-C2-N4-C5 179°; C2-N4-C5-C6 -175°; N4-C5-C6-O7 -2°; C5-C6-C8-C9 117°; C6-C8-C9-O10 -64° | 6.0 |
| 4 | C1-C2-N4-C5 175°; C2-N4-C5-C6 85°; N4-C5-C6-O7 160°; C5-C6-C8-C9 156°; C6-C8-C9-O10 57°; hydrogen bond O10-H···O7 1.92 Å | 9.0 |
| 5 | C1-C2-N4-C5 168°; C2-N4-C5-C6 -74°; N4-C5-C6-O7 -13°; C5-C6-C8-C9 143°; C6-C8-C9-O10 -69° | 9.4 |

CC(=O)NCC(=O)C[C@H](O)[N+](=O)[O-]:

| conformer | shape | ΔE (kJ/mol) |
| --- | --- | --- |
| 1 | C1-C2-N4-C5 172°; C2-N4-C5-C6 -68°; N4-C5-C6-O7 -25°; C5-C6-C8-C9 -92°; C6-C8-C9-O10 56°; hydrogen bond O10-H···O3 1.79 Å | 0.0 |
| 2 | C1-C2-N4-C5 179°; C2-N4-C5-C6 177°; N4-C5-C6-O7 2°; C5-C6-C8-C9 -141°; C6-C8-C9-O10 -167° | 6.1 |
| 3 | C1-C2-N4-C5 178°; C2-N4-C5-C6 -164°; N4-C5-C6-O7 -6°; C5-C6-C8-C9 159°; C6-C8-C9-O10 58°; hydrogen bond O10-H···O7 2.02 Å | 6.3 |
| 4 | C1-C2-N4-C5 175°; C2-N4-C5-C6 65°; N4-C5-C6-O7 -170°; C5-C6-C8-C9 127°; C6-C8-C9-O10 50°; hydrogen bond O10-H···O7 1.85 Å | 8.2 |
| 5 | C1-C2-N4-C5 179°; C2-N4-C5-C6 -101°; N4-C5-C6-O7 -139°; C5-C6-C8-C9 -139°; C6-C8-C9-O10 -168° | 9.4 |

CC(=O)NCC(=O)C[C@H](O)c1ccc(C#N)cc1:

| conformer | shape | ΔE (kJ/mol) |
| --- | --- | --- |
| 1 | C1-C2-N4-C5 -169°; C2-N4-C5-C6 63°; N4-C5-C6-O7 24°; C5-C6-C8-C9 91°; C6-C8-C9-O10 -65°; hydrogen bond O10-H···O3 1.82 Å | 0.0 |
| 2 | C1-C2-N4-C5 171°; C2-N4-C5-C6 -69°; N4-C5-C6-O7 -30°; C5-C6-C8-C9 -86°; C6-C8-C9-O10 66°; hydrogen bond O10-H···O3 1.83 Å | 8.5 |
| 3 | C1-C2-N4-C5 178°; C2-N4-C5-C6 -166°; N4-C5-C6-O7 -4°; C5-C6-C8-C9 135°; C6-C8-C9-O10 65°; hydrogen bond O10-H···O7 1.99 Å | 14.6 |
| 4 | C1-C2-N4-C5 172°; C2-N4-C5-C6 -107°; N4-C5-C6-O7 -12°; C5-C6-C8-C9 -73°; C6-C8-C9-O10 75° | 18.9 |